Geometry (computed, gas phase, Å, at the energy minimum):

16
C4H6FN3OS
H 1.32 -0.87 -0.36
N -1.58 0.07 -1.28
F -2.84 0.15 0.66
H 1.97 -0.87 -3.24
C -0.33 -0.27 -1.52
H -0.46 1.45 2.86
H -0.18 0.40 -3.37
H 0.68 0.63 3.94
C -1.70 -0.10 0.06
S -0.13 -0.87 2.30
N 0.35 -0.62 -0.41
C 0.38 0.76 2.90
O 1.62 -0.13 -2.73
C -0.54 -0.52 0.67
N 0.21 -0.35 -2.80
H 1.21 1.15 2.32

Structure: CSc1[nH]c(NO)nc1F

27
C7H14N2O2SSi
C -2.71 0.11 -1.04
H -3.51 0.76 -1.39
H -3.17 -0.69 -0.46
O -0.35 0.04 0.62
H -2.22 -0.33 -1.90
C 2.90 -1.03 2.56
H 2.60 -3.00 -0.70
H 1.34 -1.36 -3.60
O 1.83 -1.93 -2.99
H 0.06 2.93 -0.41
C 1.31 -1.70 0.44
S 1.64 -2.22 2.05
H -1.59 2.31 2.12
C -0.69 2.41 -1.00
C 0.46 -0.76 -0.07
H 2.50 -0.02 2.52
C 1.43 -1.61 -1.76
H -3.11 2.45 1.24
Si -1.50 1.07 -0.01
H 3.79 -1.11 1.93
H -1.42 3.15 -1.33
N 0.54 -0.70 -1.45
H 3.17 -1.27 3.59
C -2.31 1.77 1.51
N 1.95 -2.24 -0.70
H -2.74 0.97 2.12
H -0.20 1.99 -1.88

Structure: CSc1[nH]c(O)nc1O[Si](C)(C)C

18
C5H9N3S
N 0.73 -1.78 0.40
S -0.16 2.09 0.53
C -1.97 2.01 0.58
N 0.51 -0.19 1.92
H 1.06 -2.18 2.47
H -0.61 -1.18 -2.01
H 2.19 -0.40 -2.24
C 0.38 -0.61 -0.23
H -2.32 3.03 0.48
C 0.80 -1.49 1.68
H 0.53 0.29 2.80
H -0.01 0.47 -2.01
H -2.34 1.41 -0.25
N 1.40 -1.00 -2.47
H 1.65 -1.92 -2.15
H -2.31 1.59 1.52
C 0.23 -0.55 -1.71
C 0.25 0.40 0.69

Structure: CSc1[nH]cnc1CN

39
C12H20N2O3S2
H 1.52 -1.36 -4.07
C -2.45 -0.62 -2.11
H 3.53 2.01 3.40
H -2.98 0.21 -2.59
S 2.50 -1.46 -1.93
O -1.20 -0.18 -1.61
H 0.28 -1.72 -0.04
C 1.53 -0.08 0.38
C 0.35 -0.94 0.72
H -4.05 -1.91 -1.60
H -3.28 -2.80 0.43
H -1.78 -1.80 1.98
H 0.58 -0.39 -2.91
C -1.26 0.63 -0.44
C 2.04 1.05 1.04
H 2.39 3.27 3.96
C -2.61 -2.06 0.00
H -2.23 1.14 -0.37
N 3.13 1.55 0.46
H 0.53 -1.42 1.68
C 2.77 2.73 3.10
H -0.92 0.52 1.64
C 2.40 -0.25 -0.68
O 1.00 0.83 3.39
H -0.50 1.40 -0.55
H -2.20 -1.35 -2.88
O 0.41 2.81 2.04
H 4.13 0.88 -1.18
S 1.39 1.85 2.46
H 2.10 0.25 -3.61
H -1.78 -2.60 -0.45
H 3.15 3.41 2.35
C -0.99 -0.19 0.81
H -2.97 -0.60 1.52
N 3.33 0.75 -0.58
H -3.97 -0.50 -0.57
C -2.12 -1.17 1.15
C -3.36 -1.26 -1.07
C 1.58 -0.64 -3.26

Structure: CSc1[nH]nc(S(C)(=O)=O)c1C[C@@H]1CCCCOC1

15
C4H4F3N3S
C -0.65 -1.46 1.04
F -1.94 -1.28 0.73
N 1.29 -1.48 -1.96
S 1.00 1.64 0.34
H -0.75 3.14 0.78
C 0.86 0.07 -0.41
C 0.24 -1.12 -0.10
F -0.51 -2.72 1.42
F -0.40 -0.68 2.10
H -1.30 1.48 1.06
C -0.74 2.13 0.39
N 1.49 -0.22 -1.57
H 2.05 0.40 -2.13
N 0.52 -2.03 -1.07
H -1.17 2.12 -0.61

Structure: CSc1[nH]nnc1C(F)(F)F

32
C11H12BClN4O2S
C 0.44 -0.12 0.63
N -1.74 3.63 -1.03
C 0.82 -0.91 -0.47
C -2.96 4.14 -0.96
C -0.69 1.71 -0.14
H 0.86 1.71 2.83
H -0.37 0.52 3.19
H 1.25 0.37 3.91
C -1.69 -1.55 -1.38
H -3.23 5.05 -1.46
H 3.52 -2.41 0.90
N -1.82 2.53 -0.29
C 2.26 -1.01 1.91
N -0.72 0.69 0.60
H -1.51 -2.56 -1.04
C 1.14 -0.18 1.84
Cl -5.37 3.47 0.28
O 1.89 -2.94 -2.72
B 2.47 -2.73 -1.51
H 1.09 -2.40 -2.83
H -2.12 -0.95 -0.58
C 0.70 0.65 3.01
C 2.65 -1.77 0.82
H -2.37 -1.57 -2.23
C 1.94 -1.76 -0.38
S -0.15 -0.80 -1.96
O 3.61 -3.42 -1.22
C -3.73 3.29 -0.15
N -3.00 2.28 0.27
H 2.82 -1.05 2.84
H 0.15 2.07 -0.73
H 3.86 -3.99 -1.95

Structure: CSc1c(B(O)O)ccc(C)c1/N=C/n1ncc(Cl)n1